**Calculated enthalpies of isomers (isolated molecules, 298.15 K)**

C16H19BrN4O2S (±0.015 eV):

isomer: relative enthalpy (eV)
CO[C@@H]1N[C@H]2[C@@](Br)(/C=C/[C@H]3NCCc4nnccc43)[C@@]2(C(C)=O)S1: 0.000
CO[C@@H]1N[C@@H]2[C@](Br)(/C=C\[C@@H]3NCCc4nnccc43)[C@]2(C(C)=O)S1: 0.116
CO[C@@H]1N[C@@H]2[C@](Br)(/C=C/[C@@H]3NCCc4nnccc43)[C@]2(C(C)=O)S1: 0.134

C11H19N5O2 (±0.012 eV):

Cc1nc(/C(=N\O)N(C)CO)c(C)c(N(C)C)n1: 0.000
Cc1nc(/C(=N/O)N(C)CO)c(C)c(N(C)C)n1: 0.164

C10H11ClO4 (±0.03 eV):

COC(=O)CC(O)(O)c1ccc(Cl)cc1: 0.000
CO[C@@](O)(Cc1ccc(Cl)cc1)C(=O)O: 0.242
O=C(OCCO)OCc1ccc(Cl)cc1: 0.477
COCOC(=O)OCc1ccc(Cl)cc1: 0.769